Conformers, calculated (isolated molecules, atoms numbered as in the SMILES, hydrogens last, ±0.004 eV)

CP(C)[C@@H](O)[C@@H](O)C=O:

| conformer | shape | ΔE (eV) |
| --- | --- | --- |
| 1 | C1-P2-C4-O5 -32°; P2-C4-O5-H17 176°; P2-C4-C6-O7 -180°; C4-C6-O7-H19 128°; C4-C6-C8-O9 -121°; hydrogen bond O5-H···O7 2.23 Å; hydrogen bond O7-H···O9 2.02 Å | 0.000 |
| 2 | C1-P2-C4-O5 -44°; P2-C4-O5-H17 81°; P2-C4-C6-O7 -75°; C4-C6-O7-H19 130°; C4-C6-C8-O9 -128°; hydrogen bond O5-H···O7 2.26 Å; hydrogen bond O7-H···O9 2.03 Å | 0.020 |
| 3 | C1-P2-C4-O5 162°; P2-C4-O5-H17 -33°; P2-C4-C6-O7 59°; C4-C6-O7-H19 123°; C4-C6-C8-O9 -122°; hydrogen bond O7-H···O9 1.99 Å | 0.038 |
| 4 | C1-P2-C4-O5 60°; P2-C4-O5-H17 175°; P2-C4-C6-O7 56°; C4-C6-O7-H19 -44°; C4-C6-C8-O9 37°; hydrogen bond O5-H···O9 1.98 Å | 0.041 |

CS[C@@H](O)[C@H](O)C=O:

| conformer | shape | ΔE (eV) |
| --- | --- | --- |
| 1 | C1-S2-C3-O4 63°; S2-C3-O4-H13 68°; S2-C3-C5-O6 -70°; C3-C5-O6-H15 -128°; C3-C5-C7-O8 126°; hydrogen bond O6-H···O8 2.03 Å | 0.000 |
| 2 | C1-S2-C3-O4 -54°; S2-C3-O4-H13 166°; S2-C3-C5-O6 -170°; C3-C5-O6-H15 -118°; C3-C5-C7-O8 118°; hydrogen bond O4-H···O6 2.12 Å; hydrogen bond O6-H···O8 2.01 Å | 0.051 |
| 3 | C1-S2-C3-O4 67°; S2-C3-O4-H13 167°; S2-C3-C5-O6 -171°; C3-C5-O6-H15 -116°; C3-C5-C7-O8 115°; hydrogen bond O4-H···O6 2.18 Å; hydrogen bond O6-H···O8 2.02 Å | 0.052 |
| 4 | C1-S2-C3-O4 73°; S2-C3-O4-H13 70°; S2-C3-C5-O6 62°; C3-C5-O6-H15 -41°; C3-C5-C7-O8 -39°; hydrogen bond O4-H···O8 2.03 Å | 0.063 |

C[Si](C)(C)[C@@H](O)[C@H](O)C=O:

| conformer | shape | ΔE (eV) |
| --- | --- | --- |
| 1 | C1-Si2-C5-O6 -166°; Si2-C5-O6-H21 67°; Si2-C5-C7-O8 -58°; C5-C7-O8-H23 -131°; C5-C7-C9-O10 127°; hydrogen bond O8-H···O10 2.03 Å | 0.000 |
| 2 | C1-Si2-C5-O6 74°; Si2-C5-O6-H21 -161°; Si2-C5-C7-O8 -61°; C5-C7-O8-H23 -41°; C5-C7-C9-O10 -9°; hydrogen bond O6-H···O10 2.28 Å | 0.071 |
| 3 | C1-Si2-C5-O6 175°; Si2-C5-O6-H21 171°; Si2-C5-C7-O8 -166°; C5-C7-O8-H23 -112°; C5-C7-C9-O10 113°; hydrogen bond O6-H···O8 2.13 Å; hydrogen bond O8-H···O10 2.03 Å | 0.080 |
| 4 | C1-Si2-C5-O6 162°; Si2-C5-O6-H21 172°; Si2-C5-C7-O8 -171°; C5-C7-O8-H23 -112°; C5-C7-C9-O10 112°; hydrogen bond O6-H···O8 2.17 Å; hydrogen bond O8-H···O10 2.05 Å | 0.081 |
| 5 | C1-Si2-C5-O6 -50°; Si2-C5-O6-H21 -159°; Si2-C5-C7-O8 71°; C5-C7-O8-H23 -127°; C5-C7-C9-O10 124°; hydrogen bond O8-H···O10 2.04 Å | 0.125 |

N#Cc1ccc([C@@H](O)[C@@H](O)C=O)cc1:

| conformer | shape | ΔE (eV) |
| --- | --- | --- |
| 1 | C5-C6-C7-O8 -13°; C6-C7-O8-H18 174°; C6-C7-C9-O10 178°; C7-C9-O10-H20 131°; C7-C9-C11-O12 -124°; hydrogen bond O10-H···O12 2.01 Å | 0.000 |
| 2 | C5-C6-C7-O8 148°; C6-C7-O8-H18 -56°; C6-C7-C9-O10 58°; C7-C9-O10-H20 123°; C7-C9-C11-O12 -121°; hydrogen bond O10-H···O12 2.01 Å | 0.078 |
| 3 | C5-C6-C7-O8 -41°; C6-C7-O8-H18 83°; C6-C7-C9-O10 -73°; C7-C9-O10-H20 119°; C7-C9-C11-O12 -121°; hydrogen bond O8-H···O10 2.17 Å; hydrogen bond O10-H···O12 2.04 Å | 0.098 |
| 4 | C5-C6-C7-O8 152°; C6-C7-O8-H18 175°; C6-C7-C9-O10 57°; C7-C9-O10-H20 -63°; C7-C9-C11-O12 36°; hydrogen bond O8-H···O12 1.98 Å | 0.103 |